Conformers, computed (isolated molecules, atoms numbered as in the SMILES, hydrogens last, machine-learned potential, ±0.4 kJ/mol):

N=C(CC(F)F)C(N)=O

conformer,shape,ΔE (kJ/mol)
1,N1-C2-C3-C4 109°; C2-C3-C4-F5 -61°; N1-C2-C7-N8 1°; C2-C7-N8-H14 -179°,0.00
2,N1-C2-C3-C4 70°; C2-C3-C4-F5 53°; N1-C2-C7-N8 -4°; C2-C7-N8-H14 180°,7.51
3,N1-C2-C3-C4 -87°; C2-C3-C4-F5 -66°; N1-C2-C7-N8 168°; C2-C7-N8-H14 -172°; hydrogen bond N1-H···O9 2.22 Å,13.00
4,N1-C2-C3-C4 -101°; C2-C3-C4-F5 46°; N1-C2-C7-N8 176°; C2-C7-N8-H14 -174°; hydrogen bond N1-H···O9 2.18 Å,20.06

N=C(CC(F)F)Oc1ccccc1

conformer,shape,ΔE (kJ/mol)
1,N1-C2-C3-C4 58°; C2-C3-C4-F5 -179°; N1-C2-O7-C8 -5°; C2-O7-C8-C9 103°,0.00
2,N1-C2-C3-C4 122°; C2-C3-C4-F5 -63°; N1-C2-O7-C8 -3°; C2-O7-C8-C9 -88°,4.22
3,N1-C2-C3-C4 -109°; C2-C3-C4-F5 52°; N1-C2-O7-C8 7°; C2-O7-C8-C9 -99°,8.36
4,N1-C2-C3-C4 -77°; C2-C3-C4-F5 65°; N1-C2-O7-C8 5°; C2-O7-C8-C9 71°,11.14

N=C(CC(N)=O)c1ccc(N)cc1

conformer,shape,ΔE (kJ/mol)
1,N1-C2-C3-C4 -84°; C2-C3-C4-N5 63°; C3-C4-N5-H17 -15°; N1-C2-C7-C8 151°; C9-C10-N11-H21 158°,0.00
2,N1-C2-C3-C4 -83°; C2-C3-C4-N5 63°; C3-C4-N5-H17 -171°; N1-C2-C7-C8 -27°; C9-C10-N11-H21 159°,0.01
3,N1-C2-C3-C4 -20°; C2-C3-C4-N5 24°; C3-C4-N5-H17 -176°; N1-C2-C7-C8 28°; C9-C10-N11-H21 157°; hydrogen bond N5-H···N1 1.93 Å,4.62
4,N1-C2-C3-C4 106°; C2-C3-C4-N5 -43°; C3-C4-N5-H17 175°; N1-C2-C7-C8 5°; C9-C10-N11-H21 25°,5.92

N=C(CC1CC1)C(=O)O

conformer,shape,ΔE (kJ/mol)
1,N1-C2-C3-C4 -6°; C2-C3-C4-C5 149°; N1-C2-C7-O8 180°; C2-C7-O9-H18 0°; hydrogen bond O9-H···N1 1.98 Å,0.00
2,N1-C2-C3-C4 -91°; C2-C3-C4-C5 -153°; N1-C2-C7-O8 -177°; C2-C7-O9-H18 -1°; hydrogen bond O9-H···N1 1.96 Å,4.56
3,N1-C2-C3-C4 -88°; C2-C3-C4-C5 40°; N1-C2-C7-O8 -179°; C2-C7-O9-H18 -1°; hydrogen bond O9-H···N1 1.97 Å,11.27
4,N1-C2-C3-C4 -109°; C2-C3-C4-C5 146°; N1-C2-C7-O8 -176°; C2-C7-O9-H18 -179°,13.33
5,N1-C2-C3-C4 -95°; C2-C3-C4-C5 -85°; N1-C2-C7-O8 -170°; C2-C7-O9-H18 -178°,13.76

N=C(CC1CC1)C(F)(F)F

conformer,shape,ΔE (kJ/mol)
1,N1-C2-C3-C4 -97°; C2-C3-C4-C5 143°; N1-C2-C7-F8 2°,0.00
2,N1-C2-C3-C4 77°; C2-C3-C4-C5 24°; N1-C2-C7-F8 -128°,6.09
3,N1-C2-C3-C4 -86°; C2-C3-C4-C5 83°; N1-C2-C7-F8 8°,6.60
4,N1-C2-C3-C4 -69°; C2-C3-C4-C5 -158°; N1-C2-C7-F8 -118°,7.69
5,N1-C2-C3-C4 76°; C2-C3-C4-C5 36°; N1-C2-C7-F8 -9°,11.78

N=C(CC1CC1)C(N)=O

conformer,shape,ΔE (kJ/mol)
1,N1-C2-C3-C4 5°; C2-C3-C4-C5 -80°; N1-C2-C7-N8 -1°; C2-C7-N8-H18 179°,0.00
2,N1-C2-C3-C4 -92°; C2-C3-C4-C5 -83°; N1-C2-C7-N8 7°; C2-C7-N8-H18 -5°,3.77
3,N1-C2-C3-C4 -107°; C2-C3-C4-C5 150°; N1-C2-C7-N8 3°; C2-C7-N8-H18 -179°,4.36